## Conformers (computed, isolated molecules, atoms numbered as in the SMILES, hydrogens last, ±0.1 kcal/mol)

### C[S@@](=O)C=C=CCBr

conformer: shape | relative energy (kcal/mol)
1: C1-S2-C4-C5 -121°; C5-C6-C7-Br8 115° | 0.00
2: C1-S2-C4-C5 15°; C5-C6-C7-Br8 109° | 0.18
3: C1-S2-C4-C5 122°; C5-C6-C7-Br8 116° | 0.34
4: C1-S2-C4-C5 121°; C5-C6-C7-Br8 -115° | 0.52

### COC[P@@](C)[C@@H]1CCCNC1

1: C1-O2-C3-P4 180°; O2-C3-P4-C5 -56°; C3-P4-C6-C7 -175°; P4 on C6 equatorial | 0.00
2: C1-O2-C3-P4 -75°; O2-C3-P4-C5 174°; C3-P4-C6-C7 -168°; P4 on C6 equatorial | 0.99
3: C1-O2-C3-P4 177°; O2-C3-P4-C5 -53°; C3-P4-C6-C7 56°; P4 on C6 equatorial | 1.59
4: C1-O2-C3-P4 176°; O2-C3-P4-C5 -50°; C3-P4-C6-C7 -73°; P4 on C6 equatorial | 1.95
5: C1-O2-C3-P4 -176°; O2-C3-P4-C5 178°; C3-P4-C6-C7 -165°; P4 on C6 equatorial | 2.02

### COC[P@@](C)[C@H]1CCCNC1

1: C1-O2-C3-P4 179°; O2-C3-P4-C5 -55°; C3-P4-C6-C7 57°; P4 on C6 axial | 0.00
2: C1-O2-C3-P4 -176°; O2-C3-P4-C5 -178°; C3-P4-C6-C7 -35°; P4 on C6 axial; hydrogen bond N10-H···O2 2.28 Å | 2.67
3: C1-O2-C3-P4 -65°; O2-C3-P4-C5 107°; C3-P4-C6-C7 79°; P4 on C6 axial | 3.27
4: C1-O2-C3-P4 179°; O2-C3-P4-C5 -53°; C3-P4-C6-C7 76° | 4.78
5: C1-O2-C3-P4 177°; O2-C3-P4-C5 -52°; C3-P4-C6-C7 -73°; hydrogen bond N10-H···O2 2.26 Å | 5.17